# Conformers, calculated (gas phase, atoms numbered as in the SMILES, hydrogens last, ±0.4 kJ/mol)

## C=C[C@H](O/C=C/[SiH3])c1ccc(Cl)cc1

conformer: shape | energy above the lowest (kJ/mol)
- 1: C1-C2-C3-O4 131°; C2-C3-O4-C5 163°; C3-O4-C5-C6 2°; C2-C3-C8-C9 -95° | 0.0
- 2: C1-C2-C3-O4 -123°; C2-C3-O4-C5 165°; C3-O4-C5-C6 3°; C2-C3-C8-C9 89° | 0.9
- 3: C1-C2-C3-O4 -131°; C2-C3-O4-C5 76°; C3-O4-C5-C6 0°; C2-C3-C8-C9 -82° | 4.3
- 4: C1-C2-C3-O4 131°; C2-C3-O4-C5 167°; C3-O4-C5-C6 170°; C2-C3-C8-C9 82° | 5.2

## C=C[C@H](O/C=C\[SiH3])c1ccc(Cl)cc1

- 1: C1-C2-C3-O4 131°; C2-C3-O4-C5 167°; C3-O4-C5-C6 162°; C2-C3-C8-C9 -94° | 0.0
- 2: C1-C2-C3-O4 0°; C2-C3-O4-C5 171°; C3-O4-C5-C6 163°; C2-C3-C8-C9 -101° | 0.3
- 3: C1-C2-C3-O4 -123°; C2-C3-O4-C5 171°; C3-O4-C5-C6 162°; C2-C3-C8-C9 -96° | 1.4
- 4: C1-C2-C3-O4 -121°; C2-C3-O4-C5 70°; C3-O4-C5-C6 -172°; C2-C3-C8-C9 114° | 1.6
- 5: C1-C2-C3-O4 -123°; C2-C3-O4-C5 67°; C3-O4-C5-C6 -174°; C2-C3-C8-C9 -79° | 1.8

## C=C[C@H](O/C=C/[SiH3])c1ccco1

- 1: C1-C2-C3-O4 128°; C2-C3-O4-C5 163°; C3-O4-C5-C6 2°; C2-C3-C8-C9 80° | 0.0
- 2: C1-C2-C3-O4 -127°; C2-C3-O4-C5 165°; C3-O4-C5-C6 2°; C2-C3-C8-C9 85° | 0.7
- 3: C1-C2-C3-O4 -4°; C2-C3-O4-C5 163°; C3-O4-C5-C6 4°; C2-C3-C8-C9 95° | 1.9
- 4: C1-C2-C3-O4 136°; C2-C3-O4-C5 163°; C3-O4-C5-C6 0°; C2-C3-C8-C9 -108° | 2.6
- 5: C1-C2-C3-O4 -130°; C2-C3-O4-C5 79°; C3-O4-C5-C6 -1°; C2-C3-C8-C9 -129° | 3.1